**Conformers, computed (gas phase, atoms numbered as in the SMILES, hydrogens last, ±0.1 kcal/mol)**

**O/N=C/[C@@H]1CSCN1**

conformer,shape,energy above the lowest (kcal/mol)
1,H9-O1-N2-C3 180°; N2-C3-C4-C5 -3°,0.00
2,H9-O1-N2-C3 -179°; N2-C3-C4-C5 -11°,0.20
3,H9-O1-N2-C3 180°; N2-C3-C4-C5 -110°,0.50
4,H9-O1-N2-C3 -180°; N2-C3-C4-C5 123°,2.34

**O/N=C\[C@@H]1CSCN1**

conformer,shape,energy above the lowest (kcal/mol)
1,H9-O1-N2-C3 -178°; N2-C3-C4-C5 -74°,0.00
2,H9-O1-N2-C3 180°; N2-C3-C4-C5 68°; hydrogen bond N8-H···O1 2.15 Å,0.76
3,H9-O1-N2-C3 178°; N2-C3-C4-C5 -177°,2.19
4,H9-O1-N2-C3 -179°; N2-C3-C4-C5 -83°,2.48
5,H9-O1-N2-C3 -17°; N2-C3-C4-C5 171°; hydrogen bond O1-H···N8 1.89 Å,2.63

**O/N=C/[C@@H]1CSc2c(C[C@@H]3SCCC[C@H]3Cl)cnnc21**

conformer,shape,energy above the lowest (kcal/mol)
1,H21-O1-N2-C3 -179°; N2-C3-C4-C5 -12°; C7-C8-C9-C10 169°; C8-C9-C10-S11 -67°; C9 on C10 equatorial; Cl16 on C15 equatorial,0.00
2,H21-O1-N2-C3 -177°; N2-C3-C4-C5 110°; C7-C8-C9-C10 -72°; C8-C9-C10-S11 -68°; C9 on C10 equatorial; Cl16 on C15 equatorial,0.10
3,H21-O1-N2-C3 -179°; N2-C3-C4-C5 -6°; C7-C8-C9-C10 89°; C8-C9-C10-S11 47°; C9 on C10 equatorial; Cl16 on C15 equatorial,0.14
4,H21-O1-N2-C3 178°; N2-C3-C4-C5 -106°; C7-C8-C9-C10 102°; C8-C9-C10-S11 -62°; C9 on C10 axial; Cl16 on C15 axial,1.55
5,H21-O1-N2-C3 177°; N2-C3-C4-C5 -107°; C7-C8-C9-C10 97°; C8-C9-C10-S11 64°; C9 on C10 axial; Cl16 on C15 axial,2.76

**O/N=C/[C@@H]1CSc2c(C[C@H]3SCCC[C@H]3Cl)cnnc21**

conformer,shape,energy above the lowest (kcal/mol)
1,H21-O1-N2-C3 -179°; N2-C3-C4-C5 -11°; C7-C8-C9-C10 76°; C8-C9-C10-S11 68°; C9 on C10 axial; Cl16 on C15 equatorial,0.00
2,H21-O1-N2-C3 177°; N2-C3-C4-C5 -108°; C7-C8-C9-C10 76°; C8-C9-C10-S11 68°; C9 on C10 axial; Cl16 on C15 equatorial,0.52
3,H21-O1-N2-C3 -179°; N2-C3-C4-C5 -6°; C7-C8-C9-C10 73°; C8-C9-C10-S11 66°; C9 on C10 equatorial; Cl16 on C15 axial,0.95
4,H21-O1-N2-C3 178°; N2-C3-C4-C5 -107°; C7-C8-C9-C10 107°; C8-C9-C10-S11 168°; C9 on C10 equatorial; Cl16 on C15 axial,1.62
5,H21-O1-N2-C3 -179°; N2-C3-C4-C5 -6°; C7-C8-C9-C10 119°; C8-C9-C10-S11 172°; C9 on C10 equatorial; Cl16 on C15 axial,1.83

**O/N=C\[C@@H]1CSc2c(C[C@@H]3SCCC[C@H]3Cl)cnnc21**

conformer,shape,energy above the lowest (kcal/mol)
1,H21-O1-N2-C3 -177°; N2-C3-C4-C5 -69°; C7-C8-C9-C10 121°; C8-C9-C10-S11 83°; C9 on C10 equatorial; Cl16 on C15 equatorial,0.00
2,H21-O1-N2-C3 -176°; N2-C3-C4-C5 -72°; C7-C8-C9-C10 -101°; C8-C9-C10-S11 -166°; C9 on C10 axial; Cl16 on C15 axial,2.07
3,H21-O1-N2-C3 -177°; N2-C3-C4-C5 -71°; C7-C8-C9-C10 71°; C8-C9-C10-S11 -176°; C9 on C10 axial; Cl16 on C15 axial,2.08
4,H21-O1-N2-C3 176°; N2-C3-C4-C5 65°; C7-C8-C9-C10 71°; C8-C9-C10-S11 -175°; C9 on C10 axial; Cl16 on C15 axial,3.04
5,H21-O1-N2-C3 -177°; N2-C3-C4-C5 -73°; C7-C8-C9-C10 161°; C8-C9-C10-S11 -62°; C9 on C10 axial; Cl16 on C15 axial,3.69

**O/N=C\[C@@H]1Cc2[nH]nnc21**

conformer,shape,energy above the lowest (kcal/mol)
1,H11-O1-N2-C3 -179°; N2-C3-C4-C5 -67°,0.00
2,H11-O1-N2-C3 177°; N2-C3-C4-C5 52°,2.34